**Geometry, computed (gas phase, Å, at the energy minimum)**

28
C9H13F3O3
C -0.476 1.219 1.176
F -3.458 -0.340 0.599
C 1.722 0.200 -1.051
C -2.978 -1.403 -0.056
H -0.294 -1.057 0.305
H -1.698 -1.965 -1.613
H -0.581 2.817 2.567
H -0.913 3.281 0.877
O 0.357 0.575 1.763
H 0.024 0.367 -2.365
C -0.667 -0.450 -0.517
F -2.491 -2.244 0.863
F -4.024 -2.009 -0.635
H -2.128 2.399 1.789
C 0.396 -0.307 -1.592
C -1.057 2.519 1.640
C 3.454 -0.247 0.791
H -2.400 -0.353 -1.796
O 2.088 -1.966 -0.132
H 4.009 -1.059 1.250
C -1.941 -1.043 -1.088
H 2.420 0.375 -1.876
H 4.128 0.415 0.247
H 2.960 0.343 1.564
C 2.393 -0.794 -0.121
H 1.615 1.157 -0.541
H 0.552 -1.288 -2.042
O -1.012 0.856 -0.005

Structure: CC(=O)CC[C@H](CC(F)(F)F)OC(C)=O

29
C10H15F3O
H 0.651 1.285 0.795
C 1.634 -0.836 2.301
H 0.679 -2.462 1.378
C 1.350 0.708 -1.078
C -1.696 0.861 -1.737
C -0.998 1.466 -0.546
C -0.099 -0.693 0.441
C 1.045 -1.480 1.064
H -0.720 2.496 -0.773
H -1.087 0.736 -2.622
H -0.889 -0.583 1.183
H -3.451 1.364 -3.009
H 2.965 -2.458 2.759
H 3.732 -1.044 2.056
C -3.130 1.228 -1.988
H -3.025 -0.433 -0.521
H 1.847 -1.680 0.353
F 1.176 -0.230 -2.023
F 2.549 0.461 -0.515
H -1.703 1.509 0.288
H -3.608 1.879 -1.271
C 2.964 -1.368 2.760
H -0.513 -1.265 -0.389
H 3.197 -0.990 3.751
C 0.244 0.719 -0.043
F 1.467 1.880 -1.713
H -2.862 -0.966 -2.253
C -2.778 -0.163 -1.537
O 1.061 0.055 2.891

Structure: CC(=O)CC[C@H](CC1CC1)C(F)(F)F